## Isomers of C10H8F3NO2 (calculated, isolated molecules, 298.15 K, machine-learned potential, ±0.3 kcal/mol)

{"isomer": "C/C(=C\\c1ccc([N+](=O)[O-])cc1)C(F)(F)F", "relative_enthalpy_kcal_per_mol": 0.0}
{"isomer": "C/C(=C/c1ccc([N+](=O)[O-])cc1)C(F)(F)F", "relative_enthalpy_kcal_per_mol": 3.0}